Distorted molecules, computed positions (Å) and forces (eV/Å, ±0.009). Atoms in the order of the SMILES, hydrogens last

# CSCN(C=O)CCC#N

Energy above the relaxed shape: 7.074 eV

20
positions, forces
C -0.610 2.082 -1.328 0.929 4.677 5.473
S -0.718 0.593 -2.068 -0.449 -2.434 -1.523
C 0.841 -0.119 -1.597 2.343 1.971 2.638
N 1.056 -0.390 -0.114 -6.771 -5.952 -4.713
C 1.787 0.285 0.639 -0.105 1.995 6.746
O 1.697 0.348 1.901 0.294 -0.969 -1.468
C -0.060 -1.556 0.460 5.003 5.032 4.456
C -1.221 -0.824 1.215 8.892 13.702 -5.605
C -1.867 -1.692 1.748 -15.003 -19.908 11.151
N -2.568 -2.763 2.244 6.060 9.146 -4.226
H -0.498 1.952 -0.029 -0.602 0.318 -3.447
H -1.521 2.794 -1.464 1.614 -1.536 -0.005
H 0.367 2.681 -1.493 -1.579 -0.929 -0.336
H 0.916 -1.020 -2.156 0.476 -0.651 -0.423
H 1.713 0.621 -1.688 -1.200 -0.980 -1.129
H 2.375 0.995 0.217 2.246 1.972 -1.926
H -0.486 -2.046 -0.349 0.185 -1.590 -1.347
H 0.705 -1.882 1.425 -2.467 -0.305 -3.177
H -1.787 0.010 0.662 0.427 -1.638 -0.170
H -0.755 -0.025 1.976 -0.294 -1.918 -0.966

# O[C@H]1C[C@H]1c1ccc(F)cc1

Energy above the relaxed shape: 3.209 eV

20
positions, forces
O 1.632 -1.490 -1.415 0.172 -2.592 0.093
C 1.170 -0.443 -2.084 1.917 3.092 -3.500
C -0.263 -0.460 -2.503 -0.747 1.527 -3.586
C 0.129 0.464 -1.509 1.907 6.120 1.254
C -0.195 0.452 -0.086 -0.951 -1.540 4.271
C 0.649 0.868 0.992 3.365 2.046 -3.163
C 0.497 0.653 2.418 2.708 2.015 -7.794
C -0.651 0.225 2.620 -7.382 -4.509 4.755
F -0.906 0.131 4.060 -0.550 -0.206 -2.381
C -1.590 -0.372 1.715 -0.957 0.402 3.897
C -1.389 -0.226 0.416 1.482 0.593 -3.185
H 1.970 -1.315 -0.555 0.249 0.715 0.867
H 2.004 0.064 -2.852 -2.422 -1.243 2.014
H -0.825 -1.157 -2.069 -1.908 -3.483 1.120
H -0.764 -0.022 -3.416 1.260 -0.809 0.802
H 0.207 1.585 -1.857 0.132 -2.206 0.463
H 1.575 1.546 0.565 -1.978 -1.902 1.431
H 1.036 1.023 3.144 3.158 1.763 3.170
H -2.479 -0.846 2.187 0.779 0.398 -0.646
H -2.069 -0.612 -0.326 -0.236 -0.181 0.118

# OC[C@H](CC1CC1)C(F)(F)F

Energy above the relaxed shape: 1.764 eV

22
positions, forces
O -1.883 0.777 1.481 -1.303 2.246 -0.125
C -1.653 -0.463 0.904 2.478 2.374 -2.160
C -0.850 -0.299 -0.434 -1.129 -0.101 -1.180
C 0.308 0.725 -0.323 0.982 -6.161 0.115
C 1.259 0.251 0.757 1.097 -1.136 -2.860
C 2.696 0.397 0.534 1.865 0.712 2.176
C 2.190 -1.010 0.488 -1.865 4.288 -3.921
C -1.738 0.166 -1.646 -2.753 -2.848 3.000
F -2.807 -0.907 -1.808 2.167 2.587 0.194
F -2.410 1.309 -1.371 0.427 -0.720 -0.698
F -1.142 0.227 -2.779 0.379 0.422 -0.907
H -2.503 1.337 0.923 1.215 -1.372 0.997
H -1.021 -0.982 1.557 0.721 -0.889 0.996
H -2.519 -0.944 0.733 -2.880 -1.989 -0.546
H -0.529 -1.312 -0.797 0.144 0.885 0.556
H -0.070 1.623 -0.152 -1.294 4.052 0.558
H 0.776 0.564 -1.266 0.776 0.836 -0.790
H 0.906 0.280 1.701 -1.016 0.330 2.964
H 3.393 0.712 1.351 -0.973 -0.609 -0.368
H 3.030 0.918 -0.308 0.099 0.276 -1.616
H 2.428 -1.569 1.255 0.912 -2.873 3.562
H 2.122 -1.433 -0.500 -0.048 -0.306 0.054

# C#CCOC(=O)OCC=O

Energy above the relaxed shape: 0.604 eV

16
positions, forces
C 1.447 2.619 -1.645 0.002 0.018 0.003
C 0.343 2.342 -1.257 -0.023 -0.064 0.058
C -0.997 2.014 -0.783 0.038 -0.081 -0.274
O -0.956 1.232 0.422 -0.561 2.467 1.372
C -0.693 -0.001 0.329 1.066 -4.355 -8.267
O -0.546 -0.602 -0.839 -0.527 2.284 4.496
O -0.579 -0.645 1.416 0.009 -0.274 2.745
C -0.301 -2.043 1.333 -0.019 -0.189 -0.208
C 1.102 -2.306 0.830 0.068 0.114 -0.095
O 1.526 -3.422 0.684 -0.081 0.019 0.041
H 2.422 2.858 -1.992 -0.015 -0.002 0.000
H -1.549 1.472 -1.548 0.034 -0.077 0.060
H -1.536 2.914 -0.506 0.017 -0.024 0.075
H -0.396 -2.419 2.348 0.002 0.076 0.015
H -1.015 -2.547 0.685 0.011 0.101 -0.024
H 1.715 -1.411 0.628 -0.020 -0.015 0.003

# C[C@H](CCF)OC(=O)CC(C)(C)C

Energy above the relaxed shape: 4.147 eV

32
positions, forces
C 0.388 -2.496 1.059 1.910 0.297 0.290
C 1.333 -1.273 1.385 -6.425 0.151 0.280
C 1.312 -0.994 2.862 -1.944 -2.812 1.467
C 2.150 0.116 3.214 4.474 -2.950 2.157
F 3.514 -0.124 2.695 -1.334 -0.088 0.491
O 0.634 -0.016 0.741 2.224 -2.017 0.315
C 0.977 0.065 -0.579 -1.590 -1.049 0.493
O 1.636 -0.815 -1.137 -1.106 2.530 0.372
C 0.153 1.334 -1.087 5.609 -0.301 2.741
C -1.112 1.109 -1.610 -3.878 -5.688 -1.908
C -2.056 0.337 -0.745 -1.055 3.036 3.699
C -1.111 0.098 -2.734 2.439 -0.616 -5.435
C -1.767 2.291 -2.067 0.401 6.580 -2.498
H 0.776 -3.369 1.556 0.634 -0.395 0.206
H 0.323 -2.764 0.025 0.153 0.287 -0.661
H -0.585 -2.459 1.455 -1.332 0.897 0.523
H 2.216 -1.393 0.907 2.864 -0.128 -0.971
H 0.180 -0.757 3.267 2.735 -0.766 -1.105
H 1.731 -1.975 3.438 -1.189 2.203 -1.334
H 1.963 0.985 2.820 -1.666 4.643 -2.179
H 2.318 0.203 4.273 -0.188 0.105 0.449
H 0.799 1.646 -1.874 0.476 1.191 -0.568
H 0.120 2.026 -0.194 0.255 -0.522 -1.176
H -1.923 -0.603 -0.315 1.456 -1.700 0.093
H -3.029 0.298 -1.115 -1.540 0.067 -1.289
H -2.197 0.989 0.135 -0.149 -0.241 0.351
H -2.043 -0.119 -3.286 -0.259 0.675 0.950
H -0.498 0.554 -3.645 -0.693 -0.880 1.580
H -0.700 -0.955 -2.649 -0.020 1.455 0.876
H -1.009 2.967 -2.897 -2.071 -2.178 2.123
H -2.741 2.198 -2.583 0.640 -0.379 0.298
H -1.911 3.121 -1.286 0.170 -1.405 -0.631

# NC(=O)C(=O)C(=O)c1ccc(C(F)(F)F)cc1

Energy above the relaxed shape: 2.183 eV

23
positions, forces
N -3.289 -3.395 0.651 4.976 3.340 -11.206
C -2.703 -2.189 0.716 -1.210 1.137 3.038
O -2.780 -1.534 1.753 0.661 0.249 -0.646
C -2.008 -1.589 -0.512 -2.129 3.079 5.141
O -1.761 -2.237 -1.406 1.946 -4.686 -6.424
C -1.793 -0.090 -0.545 1.802 0.847 2.448
O -2.761 0.619 -0.562 -0.362 0.275 -0.623
C -0.335 0.448 -0.288 -5.138 0.842 -1.821
C 0.667 -0.432 -0.256 1.952 1.508 0.168
C 1.938 0.100 -0.172 0.660 -0.944 0.751
C 2.087 1.441 -0.068 1.876 1.519 -0.118
C 3.516 1.972 0.164 -4.281 3.657 -2.726
F 3.586 2.458 1.353 0.736 0.742 1.905
F 4.424 1.154 -0.070 2.808 -2.217 -0.539
F 3.713 3.125 -0.734 -0.147 -2.086 1.529
C 1.035 2.359 -0.133 -0.356 -0.759 -0.396
C -0.238 1.858 -0.318 2.999 -2.113 0.896
H -3.128 -3.868 -0.290 -0.536 0.608 2.053
H -3.654 -3.854 1.299 -3.715 -4.323 7.169
H 0.565 -1.443 -0.287 -0.617 -2.615 -0.136
H 2.801 -0.539 -0.030 -0.037 -0.031 -0.310
H 1.222 3.402 -0.120 0.226 0.741 0.108
H -1.050 2.471 -0.387 -2.115 1.228 -0.260

# CC(=O)N[C@H]1COC(=O)[C@H]1c1ccc(C#N)cc1

Energy above the relaxed shape: 7.317 eV

30
positions, forces
C -1.090 0.906 3.428 2.161 1.739 -21.211
C 0.004 0.050 2.816 4.381 0.510 8.742
O 1.019 -0.288 3.566 -2.499 0.876 -1.842
N -0.042 -0.406 1.655 -2.109 -1.065 -10.790
C 1.112 -1.130 0.876 0.290 2.565 2.334
C 1.172 -2.485 1.381 -6.613 -0.293 1.628
O 0.194 -3.176 0.429 1.696 -3.757 8.217
C -0.024 -2.559 -0.594 4.171 4.388 -1.428
O -0.578 -2.989 -1.486 -4.834 -2.419 -6.062
C 0.909 -1.382 -0.674 -2.902 5.179 2.942
C 0.276 -0.010 -1.243 0.286 -3.442 -2.770
C -1.038 0.001 -1.762 0.396 -5.993 5.719
C -1.616 1.091 -2.186 -2.774 3.655 -2.498
C -0.874 2.144 -2.560 6.906 0.178 1.015
C -1.250 3.295 -3.213 -2.635 3.757 -1.803
N -1.710 4.260 -3.735 1.392 -2.324 1.189
C 0.702 2.047 -2.285 -4.898 4.742 -3.612
C 1.146 0.958 -1.768 3.619 -3.299 4.076
H -1.922 0.648 2.691 0.075 0.760 1.929
H -1.173 0.936 4.264 -2.110 -0.701 17.508
H -0.786 2.021 3.179 -0.570 -2.005 0.064
H -0.683 0.043 0.862 1.281 -1.050 2.746
H 1.965 -0.523 1.236 0.032 -0.468 -0.771
H 0.866 -2.738 2.449 -0.498 1.076 -1.414
H 1.993 -2.981 1.377 5.753 -2.882 -1.282
H 1.859 -1.656 -1.029 1.057 -0.194 -0.947
H -1.741 -0.849 -1.349 1.474 1.496 -1.346
H -2.658 1.227 -2.396 -0.559 -0.643 0.099
H 1.332 2.877 -2.670 -0.608 -0.727 0.429
H 2.234 0.834 -1.445 -1.364 0.342 -0.861

# C#CC(=C=O)COC

Energy above the relaxed shape: 0.253 eV

14
positions, forces
C 1.640 -2.418 0.801 0.043 -0.035 0.021
C 0.767 -1.739 0.319 -0.036 0.035 -0.017
C -0.224 -0.909 -0.271 -0.032 -0.012 0.010
C -1.504 -1.183 -0.069 0.010 0.001 0.009
O -2.632 -1.397 0.079 -0.005 -0.001 -0.004
C 0.140 0.306 -1.101 -0.188 0.251 0.276
O 0.722 1.341 -0.352 0.368 0.624 0.395
C -0.148 2.021 0.571 -3.255 -4.612 -2.591
H 2.406 -3.017 1.227 -0.001 0.003 0.000
H 0.886 0.015 -1.838 0.010 0.039 0.040
H -0.753 0.664 -1.625 -0.028 -0.005 -0.010
H -0.537 1.258 1.299 0.445 0.842 -0.234
H -1.057 2.347 -0.010 0.768 0.161 0.598
H 0.335 2.776 1.009 1.903 2.710 1.505